Calculated bonds broken and formed (isolated molecules, 298.15 K, bond dissociation enthalpies in kJ/mol, machine-learned potential, ±2 kJ/mol):

CCC=[N+](C)[O-] + [H][H] -> CC + C=[N+](C)[O-]; broken C-C in CCC=[N+](C)[O-] 446.6, H-H in [H][H] 435.4; formed C-H in CC 422.8, C-H in C=[N+](C)[O-] 478.7; ΔH 882.0 - 901.5 = -19.5 kJ/mol

CC(C)(C)CCc1cccc(C#N)c1 + O -> N#Cc1cccc(CO)c1 + CC(C)(C)C; broken C-C in CC(C)(C)CCc1cccc(C#N)c1 325.9, O-H in O 496.4; formed C-O in N#Cc1cccc(CO)c1 340.2, C-H in CC(C)(C)C 428.9; ΔH 822.3 - 769.1 = 53.2 kJ/mol